Geometry (calculated, gas phase, Å, at the energy minimum)

**CN(C)/C=C\C(=O)OCC(N)=O, C7H12N2O3**

Rotational constants (GHz): 3.185, 0.341, 0.319

24
CN(C)/C=C\C(=O)OCC(N)=O C7H12N2O3
H -1.3020 0.5025 2.6583
H 2.6653 0.3859 0.5601
C -0.2497 -0.1436 -1.1267
O -1.6972 0.2371 0.6366
H 0.8391 -0.4782 -2.8752
C -3.4012 0.5201 2.3178
H -3.6828 -0.6386 0.6511
C -1.9880 0.8516 1.8894
H 2.9018 -0.3076 -3.3176
C 0.9202 -0.3136 -1.8060
H 3.9902 -1.0789 -2.1496
H -1.8896 1.9334 1.8195
H 3.8184 0.6826 -2.1782
H -1.1576 -0.3282 -1.6790
H 1.7531 -1.1183 0.5219
C 3.2847 -0.2615 -2.3013
H 3.4663 -1.1280 0.0643
O -3.8387 0.9736 3.3573
N -4.1005 -0.2868 1.4910
N 2.1886 -0.3678 -1.3635
C 2.5404 -0.5546 0.0282
H -5.0355 -0.5397 1.7498
C -0.4170 0.4202 0.1969
O 0.3917 1.0382 0.8547

**CN(C)/C=C\C(=O)OCC=O, C7H11NO3**

Rotational constants (GHz): 2.681, 0.513, 0.449

22
CN(C)/C=C\C(=O)OCC=O C7H11NO3
N -0.9504 -1.0304 1.4943
C 1.4271 1.3512 -2.7512
H 0.3775 0.5649 1.5245
H -1.2919 1.0467 1.2442
C 1.7456 2.5313 -1.8617
H 0.4649 1.5217 -3.2308
H 2.2034 1.2613 -3.5083
C -0.6553 0.3557 1.7915
H -0.4420 -2.7998 0.6412
H -1.6641 -1.5433 3.3931
C -0.3357 -1.7266 0.5232
C -1.9253 -1.6802 2.3431
C 0.4221 -1.3044 -0.5295
H -1.9541 -2.7433 2.1195
H 2.0915 2.2787 -0.8440
H -2.9223 -1.2685 2.1790
C 0.4413 0.0159 -1.1167
O 1.6671 3.6698 -2.2447
O 1.4440 0.1231 -2.0366
O -0.3282 0.9374 -0.9265
H -0.7833 0.5019 2.8636
H 0.9681 -2.0632 -1.0672

**CN(C)/C=C\C(=O)OCCCO, C8H15NO3**

Rotational constants (GHz): 1.819, 0.505, 0.421

27
CN(C)/C=C\C(=O)OCCCO C8H15NO3
H 0.0789 2.7204 -2.7292
N -0.5903 -0.6576 2.5239
H 1.0957 -1.3415 1.4382
H 0.4583 -1.0005 4.3120
H 1.0492 -0.7455 -1.1232
H -1.1827 -0.3775 4.4993
C 0.0397 -1.5606 1.5840
H -0.0739 -2.5744 1.9668
H -0.9243 -2.0689 4.0311
C -0.5574 -1.0481 3.9158
C 1.1817 -0.5425 -3.0344
O 0.8480 -1.2991 -1.8896
C 0.3537 1.7772 -2.2641
C -0.1703 1.0765 -0.0436
C -1.2195 0.4727 2.1579
H 2.2192 -0.1939 -2.9742
H 0.5395 1.0663 -4.2586
H -1.9434 1.9142 0.8350
O 0.9606 0.6293 0.0904
H 1.3558 1.8620 -1.8450
H 1.1153 -1.2238 -3.8818
O -0.5953 1.6323 -1.1952
H -0.4616 -1.4894 0.6214
C 0.2688 0.6485 -3.2850
H -0.7678 0.3153 -3.3545
C -1.1876 1.1586 0.9800
H -1.8905 0.8498 2.9226

**CN(C)/C=C/C(=O)OCCl, C6H10ClNO2**

Rotational constants (GHz): 3.169, 0.392, 0.380

20
CN(C)/C=C/C(=O)OCCl C6H10ClNO2
H -1.3595 -0.0615 -0.9014
H 1.1390 0.2690 0.8696
H -3.1405 -1.0699 -0.0849
C -2.6916 -1.3827 0.8538
C -0.7787 -0.8554 2.3211
Cl 3.6780 0.4000 -3.1156
C 2.9384 1.7423 -2.1975
H -0.2559 0.0513 2.6198
C -0.7982 -0.1273 0.0229
O 2.3061 1.2767 -1.0457
H -1.5030 -1.1090 3.0907
C 0.9992 0.8750 -1.2155
O 0.4231 1.0000 -2.2690
N -1.4731 -0.6337 1.0741
H -3.3969 -1.1878 1.6600
H 3.7452 2.3898 -1.8810
C 0.4817 0.3195 0.0176
H -2.5025 -2.4587 0.8087
H 2.2381 2.2289 -2.8657
H -0.0490 -1.6665 2.2381

**CN(C)/C=C\C(=O)OCCl, C6H10ClNO2**

Rotational constants (GHz): 2.797, 0.499, 0.454

20
CN(C)/C=C\C(=O)OCCl C6H10ClNO2
C 2.1616 -1.2392 2.7293
H 2.6683 -0.2913 2.5919
H -2.5413 0.4349 0.0281
H 0.5145 -0.8444 -1.3079
H -1.8872 0.9296 -3.1170
C -0.8596 -0.3080 1.0203
C -1.4743 0.2590 -0.0577
H -1.4974 -0.6806 1.8059
Cl 3.0462 -2.4380 1.7390
O 0.8223 -1.1641 2.3580
C 0.2894 0.1163 -1.7637
C -1.7566 1.4275 -2.1552
H -2.7328 1.6233 -1.7197
O 1.4336 0.3291 0.7748
H 1.1106 0.7943 -1.5434
H 2.1921 -1.5940 3.7507
N -0.9804 0.5975 -1.2601
C 0.5571 -0.3223 1.2951
H 0.1939 -0.0131 -2.8415
H -1.2601 2.3837 -2.3268

**CN(C)/C=C/C(=O)OCOC(F)(F)F, C7H10F3NO3**

Rotational constants (GHz): 1.708, 0.238, 0.228

24
CN(C)/C=C/C(=O)OCOC(F)(F)F C7H10F3NO3
O 1.0217 0.8562 1.5201
H 0.3560 -3.2811 -1.2320
O -1.2287 1.0266 1.3521
C -0.2022 0.5018 0.9922
H 0.9521 -0.9150 -0.1888
H -2.1074 -0.5757 -0.3230
C -2.4773 -2.5122 -1.9738
H -2.6154 -3.4935 -1.5126
F 2.8685 2.8347 0.5885
C 0.9888 1.9210 2.4228
H -3.2863 -1.8617 -1.6533
C -0.0410 -0.5473 0.0090
F 2.0117 4.8020 0.7732
C -0.0066 -2.6021 -2.0091
H -2.5295 -2.6267 -3.0556
H 1.8728 1.8315 3.0456
H 0.0711 1.9160 2.9978
H -0.2123 -3.1744 -2.9096
F 2.9768 3.8715 2.4601
C 2.1917 3.6521 1.3963
N -1.2119 -1.9195 -1.5993
O 0.9878 3.1730 1.7446
C -1.1555 -1.0008 -0.6177
H 0.7750 -1.8764 -2.2276